**Computed isomers (isolated molecules, 298.15 K)**

**C7H10OSi (±0.4 kcal/mol)**

isomer	enthalpy above the lowest of these (kcal/mol)
C=C(C)c1ccc([SiH3])o1	14.4
C=CC[SiH2]c1ccco1	16.3
C=C[SiH2]Cc1ccco1	16.2
COc1ccc([SiH3])cc1	3.8
C=CCc1ccc([SiH3])o1	20.9
O[C@@H]([SiH3])c1ccccc1	0.0

**C14H24O (±0.2 kcal/mol)**

isomer	enthalpy above the lowest of these (kcal/mol)
OCC[C@@]12CCC[C@@H]1[C@H]1CCCC[C@@H]1C2	0.0
OCC[C@@]12CCC[C@@H]1[C@@H]1CCCC[C@H]1C2	0.9
OCC[C@@]12CCC[C@@H]1[C@H]1CCCC[C@H]1C2	1.1
OCC[C@@]12CCC[C@@H]1[C@@H]1CCCC[C@@H]1C2	4.3

**C15H27NOS (±0.3 kcal/mol)**

isomer	enthalpy above the lowest of these (kcal/mol)
CCCN[C@@H]1CC[C@@]23OCCC[C@H]2CC[C@@H]3SC1	10.4
CCCN[C@@H]1CC[C@]23OCCC[C@@H]2CC[C@@H]3SC1	0.8
CCCN[C@@H]1CC[C@@]23OCCC[C@@H]2CC[C@@H]3SC1	0.0
CCCN[C@@H]1CC[C@@]23OCCC[C@H]2CC[C@H]3SC1	0.9

**C4H8FNO (±0.17 kcal/mol)**

isomer	enthalpy above the lowest of these (kcal/mol)
CO[C@@H]1C[N@@]1CF	0.0
CO[C@@H]1C[N@]1CF	1.9

**C9H10N2O2 (±0.6 kcal/mol)**

isomer	enthalpy above the lowest of these (kcal/mol)
CC(=O)Nc1ccc(C(C)=O)cn1	0.9
CC(=O)Nc1cccc(C(C)=O)n1	0.0
CC(=O)Nc1ccc(C(C)=O)nc1	5.9
CC(=O)Nc1cncc(C(C)=O)c1	8.5
CC(=O)Nc1ccncc1C(C)=O	2.4
CC(=O)Nc1cnccc1C(C)=O	6.8

**C11H21NO (±0.6 kcal/mol)**

isomer	enthalpy above the lowest of these (kcal/mol)
C[C@@H](CN(C)C)[C@H]1CC[C@@H](C=O)C1	27.1
CO[C@@H]1CCC[C@@]2(CN)CCC[C@@H]12	17.9
CC(=O)N[C@@H]1CCCC[C@@H](C)CC1	0.0

**C11H13NO4 (±0.7 kcal/mol)**

isomer	enthalpy above the lowest of these (kcal/mol)
COC(=O)COC(=N)COc1ccccc1	34.5
COC(=O)CNC(=O)c1cccc(OC)c1	15.6
O=CN(CCC(=O)O)COc1ccccc1	10.6
O=C(Oc1cocn1)[C@@]12CC[C@@H]1CCCO2	53.4
NC(=O)COC(=O)OCCc1ccccc1	0.0
CC(=O)NCOC(=O)COc1ccccc1	14.0

**C16H21N3O3S2 (±0.3 kcal/mol)**

isomer	enthalpy above the lowest of these (kcal/mol)
COCCO[C@@]1(C(C)=O)CC[C@H](SC)S[C@@H]1C#Cc1cncnn1	2.1
COCCO[C@@]1(C(C)=O)CC[C@@H](SC)S[C@H]1C#Cc1cncnn1	0.4
COCCO[C@@]1(C(C)=O)CC[C@@H](SC)S[C@@H]1C#Cc1cncnn1	0.0